Enthalpies of isomers of C11H11F3O (computed, gas phase, 298.15 K, from a machine-learned potential, ±1 kJ/mol):

| isomer | enthalpy above the lowest of these (kJ/mol) |
| --- | --- |
| COCc1cccc(/C=C/C(F)(F)F)c1 | 0 |
| COCc1cccc(/C=C\C(F)(F)F)c1 | 16 |